# Bond lengths and angles, calculated (isolated molecules, atoms numbered as in the SMILES, hydrogens last)

## C#CCCC(=O)O[C@H](C=C)C(=O)OC

bond: length (Å)
C1#C2: 1.205
C2-C3: 1.461
C3-C4: 1.524
C4-C5: 1.501
C5=O6: 1.204
C5-O7: 1.349
O7-C8: 1.427
C8-C9: 1.495
C9=C10: 1.330
C8-C11: 1.525
C11=O12: 1.201
C11-O13: 1.333
O13-C14: 1.434

angle: value (degrees)
C1-C2-C3: 178.7
C2-C3-C4: 111.4
C3-C4-C5: 111.6
C4-C5-O6: 125.9
C4-C5-O7: 110.9
O6-C5-O7: 123.2
C5-O7-C8: 114.4
O7-C8-C9: 107.1
O7-C8-C11: 109.2
C9-C8-C11: 110.1
C8-C9-C10: 122.9
C8-C11-O12: 124.7
C8-C11-O13: 110.1
O12-C11-O13: 125.1

## OB(O)[C@H]1N[C@@H]1c1ccncc1

bond: length (Å)
O1-B2: 1.358
B2-O3: 1.358
B2-C4: 1.566
C4-N5: 1.484
N5-C6: 1.463
C6-C7: 1.482
C7:C8: 1.394
C8:C9: 1.387
C9:N10: 1.337
N10:C11: 1.334
C11:C12: 1.390
C6-C4: 1.499
C12:C7: 1.391

angle: value (degrees)
O1-B2-O3: 121.0
O1-B2-C4: 120.1
O3-B2-C4: 118.9
B2-C4-N5: 112.7
B2-C4-C6: 118.6
N5-C4-C6: 58.7
C4-N5-C6: 61.1
N5-C6-C7: 120.3
N5-C6-C4: 60.1
C7-C6-C4: 120.3
C6-C7-C8: 122.9
C6-C7-C12: 120.0
C8-C7-C12: 117.1
C7-C8-C9: 119.2

## O=C(Oc1cccs1)N1CC[C@H]2CCCC[C@H]21

bond: length (Å)
O1=C2: 1.211
C2-O3: 1.368
O3-C4: 1.369
C4:C5: 1.363
C5:C6: 1.421
C6:C7: 1.363
C7:S8: 1.718
C2-N9: 1.340
N9-C10: 1.464
C10-C11: 1.528
C11-C12: 1.530
C12-C13: 1.525
C13-C14: 1.525
C14-C15: 1.524
C15-C16: 1.523
C16-C17: 1.528
S8:C4: 1.727
C17-N9: 1.463
C17-C12: 1.535

angle: value (degrees)
O1-C2-O3: 123.8
O1-C2-N9: 125.7
O3-C2-N9: 110.5
C2-O3-C4: 119.8
O3-C4-C5: 121.0
O3-C4-S8: 126.2
C5-C4-S8: 112.8
C4-C5-C6: 111.6
C5-C6-C7: 112.4
C6-C7-S8: 112.7
C7-S8-C4: 90.4
C2-N9-C10: 120.0
C2-N9-C17: 126.8
C10-N9-C17: 113.2

## O=C(Oc1cccs1)N1CC[C@H]2CCCC[C@@H]21

bond: length (Å)
O1=C2: 1.210
C2-O3: 1.367
O3-C4: 1.370
C4:C5: 1.363
C5:C6: 1.421
C6:C7: 1.363
C7:S8: 1.718
C2-N9: 1.346
N9-C10: 1.474
C10-C11: 1.531
C11-C12: 1.521
C12-C13: 1.515
C13-C14: 1.532
C14-C15: 1.531
C15-C16: 1.533
C16-C17: 1.516
S8:C4: 1.727
C17-N9: 1.463
C17-C12: 1.522

angle: value (degrees)
O1-C2-O3: 123.5
O1-C2-N9: 126.3
O3-C2-N9: 110.1
C2-O3-C4: 119.9
O3-C4-C5: 120.9
O3-C4-S8: 126.2
C5-C4-S8: 112.8
C4-C5-C6: 111.6
C5-C6-C7: 112.5
C6-C7-S8: 112.7
C7-S8-C4: 90.4
C2-N9-C10: 123.9
C2-N9-C17: 120.7
C10-N9-C17: 111.5

## C=CC[C@H](C=C)O/C=C/Cc1ccccc1

bond: length (Å)
C1=C2: 1.332
C2-C3: 1.496
C3-C4: 1.528
C4-C5: 1.501
C5=C6: 1.330
C4-O7: 1.420
O7-C8: 1.362
C8=C9: 1.334
C9-C10: 1.508
C10-C11: 1.504
C11:C12: 1.394
C12:C13: 1.391
C13:C14: 1.391
C14:C15: 1.391
C15:C16: 1.391
C16:C11: 1.394

angle: value (degrees)
C1-C2-C3: 124.0
C2-C3-C4: 112.5
C3-C4-C5: 110.7
C3-C4-O7: 106.2
C5-C4-O7: 112.8
C4-C5-C6: 124.9
C4-O7-C8: 117.9
O7-C8-C9: 127.9
C8-C9-C10: 123.5
C9-C10-C11: 114.4
C10-C11-C12: 120.5
C10-C11-C16: 120.8
C12-C11-C16: 118.6
C11-C12-C13: 120.8

## COCC[C@H](O)[C@@H](O)C(F)(F)F

bond: length (Å)
C1-O2: 1.413
O2-C3: 1.419
C3-C4: 1.514
C4-C5: 1.523
C5-O6: 1.418
C5-C7: 1.530
C7-O8: 1.398
C7-C9: 1.525
C9-F10: 1.330
C9-F11: 1.334
C9-F12: 1.344

angle: value (degrees)
C1-O2-C3: 111.9
O2-C3-C4: 109.0
C3-C4-C5: 113.1
C4-C5-O6: 111.9
C4-C5-C7: 110.4
O6-C5-C7: 105.9
C5-C7-O8: 111.1
C5-C7-C9: 112.6
O8-C7-C9: 110.0
C7-C9-F10: 113.1
C7-C9-F11: 110.7
C7-C9-F12: 110.4
F10-C9-F11: 107.6
F10-C9-F12: 107.7